## Bond strengths, calculated (isolated molecules, 298.15 K, machine-learned potential, ±2 kJ/mol)

### CC(=O)OCOCC=O

bond: radicals formed, bond dissociation enthalpy (kJ/mol)
C-O: CC(=O)OC[O] + [CH2]C=O, 318.5
C-C: [CH2]OCOC(C)=O + [CH]=O, 334.8
C-H: CC(=O)OCO[CH]C=O + [H], 355.9
C-H: CC(=O)OCOC[C]=O + [H], 372.7
C-O: [CH2]OC(C)=O + [O]CC=O, 374.8
C-O: CC([O])=O + [CH2]OCC=O, 377.0
C-C: [CH3] + O=[C]OCOCC=O, 394.8
C-O: C[C]=O + [O]COCC=O, 403.7
C-H: [CH2]C(=O)OCOCC=O + [H], 414.6
C-H: CC(=O)O[CH]OCC=O + [H], 416.4

### CC(=O)OCOCCN

C-C: [CH2]OCOC(C)=O + [CH2]N, 344.6
C-O: CC(=O)OC[O] + [CH2]CN, 363.2
C-N: [CH2]COCOC(C)=O + [NH2], 368.9
C-O: [CH2]OC(C)=O + NCC[O], 376.0
C-O: CC([O])=O + [CH2]OCCN, 377.2
C-H: CC(=O)OCOC[CH]N + [H], 386.3
C-C: [CH3] + NCCOCO[C]=O, 392.4
C-O: C[C]=O + NCCOC[O], 407.3
C-H: CC(=O)OCO[CH]CN + [H], 413.0
C-H: CC(=O)O[CH]OCCN + [H], 414.9
C-H: [CH2]C(=O)OCOCCN + [H], 418.0
N-H: CC(=O)OCOCC[NH] + [H], 424.9

### CC(=O)OCOCCO

C-C: [CH2]OCOC(C)=O + [CH2]O, 363.0
C-O: CC(=O)OC[O] + [CH2]CO, 363.4
C-O: [CH2]OC(C)=O + [O]CCO, 376.2
C-O: CC([O])=O + [CH2]OCCO, 376.5
C-C: [CH3] + O=[C]OCOCCO, 396.2
C-H: CC(=O)OCOC[CH]O + [H], 403.2
C-O: [CH2]COCOC(C)=O + [OH], 405.2
C-O: C[C]=O + [O]COCCO, 406.9
C-H: CC(=O)OCO[CH]CO + [H], 407.3
C-H: CC(=O)O[CH]OCCO + [H], 414.2
C-H: [CH2]C(=O)OCOCCO + [H], 416.7
O-H: CC(=O)OCOCC[O] + [H], 454.2

### CC(=O)OCOCN

C-O: CC(=O)OC[O] + [CH2]N, 344.8
C-O: [CH2]OC(C)=O + NC[O], 368.1
C-O: CC([O])=O + [CH2]OCN, 370.0
C-N: [CH2]OCOC(C)=O + [NH2], 371.4
C-C: [CH3] + NCOCO[C]=O, 388.0
C-H: CC(=O)OCO[CH]N + [H], 398.3
C-O: C[C]=O + NCOC[O], 402.7
C-H: CC(=O)O[CH]OCN + [H], 408.3
C-H: [CH2]C(=O)OCOCN + [H], 412.1
N-H: CC(=O)OCOC[NH] + [H], 429.4

### CC(=O)OCOCN(C)C

C-O: CC(=O)OC[O] + [CH2]N(C)C, 335.2
C-N: C[N]COCOC(C)=O + [CH3], 337.9
C-N: [CH2]OCOC(C)=O + C[N]C, 340.2
C-O: [CH2]OC(C)=O + CN(C)C[O], 368.0
C-O: CC([O])=O + [CH2]OCN(C)C, 370.9
C-C: [CH3] + CN(C)COCO[C]=O, 387.5
C-H: [CH2]N(C)COCOC(C)=O + [H], 393.1
C-H: CC(=O)OCO[CH]N(C)C + [H], 397.6
C-O: C[C]=O + CN(C)COC[O], 403.9
C-H: CC(=O)O[CH]OCN(C)C + [H], 407.6
C-H: [CH2]C(=O)OCOCN(C)C + [H], 411.1

### CC(=O)OCOCOC(C)=O

C-O: [CH2]OC(C)=O + CC(=O)OC[O], 362.4
C-O: CC([O])=O + [CH2]OCOC(C)=O, 373.4
C-C: [CH3] + CC(=O)OCOCO[C]=O, 392.1
C-O: C[C]=O + CC(=O)OCOC[O], 401.2
C-H: [CH2]C(=O)OCOCOC(C)=O + [H], 412.0
C-H: CC(=O)O[CH]OCOC(C)=O + [H], 412.8

### CC(=O)OCOCS

C-S: [CH2]OCOC(C)=O + [SH], 310.6
C-O: CC(=O)OC[O] + [CH2]S, 334.3
S-H: CC(=O)OCOC[S] + [H], 367.8
C-O: [CH2]OC(C)=O + [O]CS, 375.0
C-O: CC([O])=O + [CH2]OCS, 379.9
C-C: [CH3] + O=[C]OCOCS, 396.6
C-H: CC(=O)OCO[CH]S + [H], 397.3
C-O: C[C]=O + [O]COCS, 405.8
C-H: [CH2]C(=O)OCOCS + [H], 418.8
C-H: CC(=O)O[CH]OCS + [H], 425.3

### CC(=O)OCOC[N+](=O)[O-]

C-N: [CH2]OCOC(C)=O + O=[N+][O-], 252.0
C-O: CC(=O)OC[O] + [CH2][N+](=O)[O-], 359.5
C-O: [CH2]OC(C)=O + [O]C[N+](=O)[O-], 380.7
C-O: CC([O])=O + [CH2]OC[N+](=O)[O-], 386.0
C-C: [CH3] + O=[C]OCOC[N+](=O)[O-], 401.3
C-H: CC(=O)OCO[CH][N+](=O)[O-] + [H], 402.6
C-O: C[C]=O + [O]COC[N+](=O)[O-], 405.9
C-H: [CH2]C(=O)OCOC[N+](=O)[O-] + [H], 412.7
C-H: CC(=O)O[CH]OC[N+](=O)[O-] + [H], 423.6